Bond dissociation enthalpies (calculated, isolated molecules, 298.15 K, ±2 kJ/mol)

OCN1CCN(c2ccccc2)CC1:

bond: radicals formed | bond dissociation enthalpy (kJ/mol)
C-H: OCN1CCN(c2cc[c]cc2)CC1 + hydrogen atom ([H]) | 475
C-H: OCN1CCN(c2c[c]ccc2)CC1 + hydrogen atom ([H]) | 470
C-H: OCN1CCN(c2[c]cccc2)CC1 + hydrogen atom ([H]) | 466
O-H: [O]CN1CCN(c2ccccc2)CC1 + hydrogen atom ([H]) | 440
C-N: OCN1CC[N]CC1 + phenyl radical ([c]1ccccc1) | 402
C-H: O[CH]N1CCN(c2ccccc2)CC1 + hydrogen atom ([H]) | 398
C-H: OCN1[CH]CN(c2ccccc2)CC1 + hydrogen atom ([H]) | 389
C-H: OCN1C[CH]N(c2ccccc2)CC1 + hydrogen atom ([H]) | 383
C-O: hydroxyl radical ([OH]) + [CH2]N1CCN(c2ccccc2)CC1 | 380
C-N: [CH2]O + c1ccc(N2CC[N]CC2)cc1 | 347

ON1CCN(C(F)(F)F)CC1:

C-F: ON1CCN([C](F)F)CC1 + fluorine atom ([F]) | 524
C-N: ON1CC[N]CC1 + F[C](F)F | 405
C-H: ON1[CH]CN(C(F)(F)F)CC1 + hydrogen atom ([H]) | 405
C-H: ON1C[CH]N(C(F)(F)F)CC1 + hydrogen atom ([H]) | 402
O-H: [O]N1CCN(C(F)(F)F)CC1 + hydrogen atom ([H]) | 318
N-O: hydroxyl radical ([OH]) + FC(F)(F)N1CC[N]CC1 | 267